## Proton affinities of CC(C)C(N)=O (calculated, isolated molecules, 298.15 K, from a machine-learned potential, ±0.4 kcal/mol)

ion formed: atom | proton affinity (kcal/mol)
CC(C)C(N)=[OH+]: O | 211.1